Isomers (computed, gas phase, 298.15 K)

C8H11NO3 (±0.2 kcal/mol):

| isomer | enthalpy above the lowest of these (kcal/mol) |
| --- | --- |
| N#CC[C@H]1C(=O)OC[C@@H]1CCO | 0.0 |
| N#CC[C@H]1C(=O)OC[C@H]1CCO | 0.4 |

C12H11F2NO3 (±0.3 kcal/mol):

| isomer | enthalpy above the lowest of these (kcal/mol) |
| --- | --- |
| C=C(CO/C=C\c1ccc([N+](=O)[O-])cc1)C(F)F | 0.0 |
| C=C(CO/C=C/c1ccc([N+](=O)[O-])cc1)C(F)F | 0.4 |

C19H34ClNO (±0.3 kcal/mol):

| isomer | enthalpy above the lowest of these (kcal/mol) |
| --- | --- |
| C[C@H]1CC[C@H](C[C@@H](C[C@H]2CCCC[C@@H]2[C@@H](C)CCl)C(N)=O)C1 | 0.0 |
| C[C@H]1CC[C@H](C[C@@H](C[C@H]2CCCC[C@H]2[C@H](C)CCl)C(N)=O)C1 | 0.1 |
| C[C@H]1CC[C@H](C[C@H](C[C@@H]2CCCC[C@H]2[C@@H](C)CCl)C(N)=O)C1 | 2.7 |
| C[C@H]1CC[C@H](C[C@H](C[C@H]2CCCC[C@H]2[C@@H](C)CCl)C(N)=O)C1 | 3.1 |

C9H13ClN4OS (±0.7 kcal/mol):

| isomer | enthalpy above the lowest of these (kcal/mol) |
| --- | --- |
| NC(=O)[C@H]1C[C@H](Cc2nc[nH]n2)S[C@H](Cl)C1 | 0.0 |
| OC[N@]1[C@H]2C[C@@H](Cl)C[C@]21NCc1cnns1 | 73.5 |

C10H10O2S (±0.6 kcal/mol):

| isomer | enthalpy above the lowest of these (kcal/mol) |
| --- | --- |
| O=C(O)CC1=C[C@H](c2cccs2)C1 | 0.0 |
| COC(=O)C1=C[C@H](c2cccs2)C1 | 11.0 |
| O=C(O)C[C@@H]1[C@H]2[C@H](c3cccs3)[C@@H]12 | 17.1 |
| CC(=O)O[C@H]1[C@H]2[C@H](c3cccs3)[C@@H]12 | 23.6 |
| CS(=O)(=O)[C@H]1C=C1c1ccccc1 | 33.2 |
| CS(=O)(=O)C1=C[C@H]1c1ccccc1 | 44.3 |

C9H19N2OPS (±0.2 kcal/mol):

| isomer | enthalpy above the lowest of these (kcal/mol) |
| --- | --- |
| CS[C@H]1[C@@H](C(N)=O)CCN[C@H]1P(C)C | 0.0 |
| CS[C@H]1[C@H](C(N)=O)CCN[C@@H]1P(C)C | 0.0 |
| CS[C@H]1[C@H](C(N)=O)CCN[C@H]1P(C)C | 0.9 |
| CS[C@@H]1[C@H](C(N)=O)CCN[C@H]1P(C)C | 1.6 |